Calculated reaction energies (gas phase, 298.15 K, ±3 kJ/mol):

{"reaction": "CC(O)(C#N)C(O)C(=O)OCS → CC(=O)C(O)C(=O)OCS + C#N (hydrogen cyanide)", "type": "reverse of the addition of hydrogen cyanide to the carbonyl group", "delta_h_kj_per_mol": 47, "gibbs_energy_of_reaction_kj_per_mol": -3}
{"reaction": "CC(=NO)C(O)C(=O)OCS + O (water) → CC(=O)C(O)C(=O)OCS + NO (hydroxylamine)", "type": "reverse of the oxime formation", "delta_h_kj_per_mol": 44, "gibbs_energy_of_reaction_kj_per_mol": 41}
{"reaction": "CC(C)=O (acetone) + O=C(CO)OCS → CC(=O)C(O)C(=O)OCS + C (methane)", "type": "reverse of the exchange of groups with methane", "delta_h_kj_per_mol": -13, "gibbs_energy_of_reaction_kj_per_mol": 0}
{"reaction": "O=C(CCl)C(O)C(=O)OCS + Cl (hydrogen chloride) → CC(=O)C(O)C(=O)OCS + ClCl (chlorine)", "type": "reverse of the chlorination of a saturated carbon", "delta_h_kj_per_mol": 97, "gibbs_energy_of_reaction_kj_per_mol": 93}
{"reaction": "O=[N+]([O-])c1csc(COO)c1 + O (water) → OOCc1cccs1 + O[N+](=O)[O-] (nitric acid)", "type": "reverse of the nitration of the aromatic ring with nitric acid", "delta_h_kj_per_mol": 118, "gibbs_energy_of_reaction_kj_per_mol": 113}
{"reaction": "COO (methyl hydroperoxide) + Cc1cccs1 (2-methylthiophene) → OOCc1cccs1 + C (methane)", "type": "reverse of the exchange of groups with methane", "delta_h_kj_per_mol": -20, "gibbs_energy_of_reaction_kj_per_mol": -9}
{"reaction": "OCc1cccs1 (2-hydroxymethylthiophene) + CS(C)=O (dimethyl sulfoxide) → OOCc1cccs1 + CSC (dimethyl sulfide)", "type": "reverse of the oxidation of dimethyl sulfide by the hydroperoxide", "delta_h_kj_per_mol": 187, "gibbs_energy_of_reaction_kj_per_mol": 186}
{"reaction": "OOC(Cl)c1cccs1 + Cl (hydrogen chloride) → OOCc1cccs1 + ClCl (chlorine)", "type": "reverse of the chlorination of a saturated carbon", "delta_h_kj_per_mol": 129, "gibbs_energy_of_reaction_kj_per_mol": 126}